Bond dissociation enthalpies (calculated, gas phase, 298.15 K, some bonds left out, ±2 kJ/mol):

O=C1OCC(OC(F)(F)F)C1CCl

bond: radicals formed; bond dissociation enthalpy (kJ/mol)
C-Cl: [CH2]C1C(=O)OCC1OC(F)(F)F + [Cl]; 354.1
C-C: O=C1[CH]C(OC(F)(F)F)CO1 + [CH2]Cl; 359.1
C-H: O=C1OCC(OC(F)(F)F)[C]1CCl + [H]; 394.7
C-O: O=C1OC[CH]C1CCl + [O]C(F)(F)F; 406.0
C-H: O=C1O[CH]C(OC(F)(F)F)C1CCl + [H]; 408.6
C-H: O=C1OCC(OC(F)(F)F)C1[CH]Cl + [H]; 415.3
C-H: O=C1OC[C](OC(F)(F)F)C1CCl + [H]; 419.2
C-O: [O]C1COC(=O)C1CCl + F[C](F)F; 438.3
C-F: O=C1OCC(O[C](F)F)C1CCl + [F]; 534.9

CCc1ccc(Cl)s1

C-C: [CH3] + [CH2]c1ccc(Cl)s1; 311.6
C-H: C[CH]c1ccc(Cl)s1 + [H]; 350.0
C-Cl: CCc1cc[c]s1 + [Cl]; 409.6
C-H: [CH2]Cc1ccc(Cl)s1 + [H]; 425.4
C-C: [CH2]C + Clc1cc[c]s1; 449.8
C-H: CCc1[c]cc(Cl)s1 + [H]; 482.0
C-H: CCc1c[c]c(Cl)s1 + [H]; 489.1

C=CC(SC=CCCl)N(C)C

C-S: C=C[CH]N(C)C + [S]C=CCCl; 202.9
C-N: C=C[CH]SC=CCCl + C[N]C; 263.8
C-Cl: [CH2]C=CSC(C=C)N(C)C + [Cl]; 280.2
C-N: C=CC([N]C)SC=CCCl + [CH3]; 328.8
C-H: C=C[C](SC=CCCl)N(C)C + [H]; 338.0
C-H: C=CC(SC=C[CH]Cl)N(C)C + [H]; 346.0
C-S: C=CC([S])N(C)C + [CH]=CCCl; 365.9
C-C: [CH]=C + CN(C)[CH]SC=CCCl; 375.1
C-H: [CH2]N(C)C(C=C)SC=CCCl + [H]; 391.2
C-C: [CH]=CSC(C=C)N(C)C + [CH2]Cl; 418.6
C-H: C=CC(S[C]=CCCl)N(C)C + [H]; 429.8
C-H: C=[C]C(SC=CCCl)N(C)C + [H]; 452.2
C-H: C=CC(SC=[C]CCl)N(C)C + [H]; 460.7
C-H: [CH]=CC(SC=CCCl)N(C)C + [H]; 465.4

NC(=O)C(O)C(O)Cc1ccncc1

C-C: NC(=O)[CH]O + O[CH]Cc1ccncc1; 324.1
C-C: NC(=O)C(O)[CH]O + [CH2]c1ccncc1; 324.9
C-H: NC(=O)[C](O)C(O)Cc1ccncc1 + [H]; 361.8
C-C: N[C]=O + O[CH]C(O)Cc1ccncc1; 364.8
C-H: NC(=O)C(O)C(O)[CH]c1ccncc1 + [H]; 388.2
C-H: NC(=O)C(O)[C](O)Cc1ccncc1 + [H]; 393.5
C-O: NC(=O)[CH]C(O)Cc1ccncc1 + [OH]; 393.9
C-O: NC(=O)C(O)[CH]Cc1ccncc1 + [OH]; 412.9
C-N: [NH2] + O=[C]C(O)C(O)Cc1ccncc1; 434.8
C-C: [CH2]C(O)C(O)C(N)=O + [c]1ccncc1; 437.9
O-H: NC(=O)C([O])C(O)Cc1ccncc1 + [H]; 448.1
O-H: NC(=O)C(O)C([O])Cc1ccncc1 + [H]; 448.2
C-H: NC(=O)C(O)C(O)Cc1c[c]ncc1 + [H]; 448.9
C-H: NC(=O)C(O)C(O)Cc1[c]cncc1 + [H]; 472.3
N-H: [NH]C(=O)C(O)C(O)Cc1ccncc1 + [H]; 478.9

CN1CC(C(=O)c2nn[nH]n2)CS1

C-N: [CH3] + O=C(c1nn[nH]n1)C1C[N]SC1; 251.2
C-C: CN1C[CH]CS1 + O=[C]c1nn[nH]n1; 356.3
C-H: CN1C[C](C(=O)c2nn[nH]n2)CS1 + [H]; 366.9
C-H: CN1CC(C(=O)c2nn[nH]n2)[CH]S1 + [H]; 375.3
C-H: CN1[CH]C(C(=O)c2nn[nH]n2)CS1 + [H]; 380.1
C-H: [CH2]N1CC(C(=O)c2nn[nH]n2)CS1 + [H]; 393.3
N-H: CN1CC(C(=O)C2=N[N]N=N2)CS1 + [H]; 410.2
C-C: CN1CC([C]=O)CS1 + [c]1nn[nH]n1; 437.2

COC1CC(C2CC2)CCC1O

C-O: [CH3] + [O]C1CC(C2CC2)CCC1O; 350.5
C-O: C[O] + OC1[CH]CC(C2CC2)CC1; 372.7
C-H: COC1CC(C2CC2)CC[C]1O + [H]; 398.1
C-H: [CH2]OC1CC(C2CC2)CCC1O + [H]; 403.0
C-H: COC1C[C](C2CC2)CCC1O + [H]; 403.8
C-H: CO[C]1CC(C2CC2)CCC1O + [H]; 404.0
C-O: COC1[CH]CCC(C2CC2)C1 + [OH]; 410.6
C-C: COC1C[CH]CCC1O + [CH]1CC1; 411.4
C-H: COC1CC(C2CC2)[CH]CC1O + [H]; 417.5
C-H: COC1CC(C2CC2)C[CH]C1O + [H]; 418.6
C-H: COC1[CH]C(C2CC2)CCC1O + [H]; 418.8
O-H: COC1CC(C2CC2)CCC1[O] + [H]; 444.4
C-H: COC1CC([C]2CC2)CCC1O + [H]; 446.1
C-H: COC1CC(C2[CH]C2)CCC1O + [H]; 455.5

O=Cc1ccc(O)o1

O-H: [O]c1ccc(C=O)o1 + [H]; 287.9
C-H: O=[C]c1ccc(O)o1 + [H]; 378.7
C-O: O=Cc1cc[c]o1 + [OH]; 500.4
C-H: O=Cc1[c]cc(O)o1 + [H]; 502.0
C-H: O=Cc1c[c]c(O)o1 + [H]; 510.3

CN(CCl)C(=O)CC(C)(C)C

C-Cl: [CH2]N(C)C(=O)CC(C)(C)C + [Cl]; 326.5
C-C: [CH2]C(=O)N(C)CCl + C[C](C)C; 347.4
C-C: C[C](C)CC(=O)N(C)CCl + [CH3]; 360.4
C-C: CN([C]=O)CCl + [CH2]C(C)(C)C; 362.4
C-N: C[N]C(=O)CC(C)(C)C + [CH2]Cl; 375.7
C-N: C[N]CCl + CC(C)(C)C[C]=O; 380.6
C-N: [CH3] + CC(C)(C)CC(=O)[N]CCl; 384.0
C-H: [CH2]N(CCl)C(=O)CC(C)(C)C + [H]; 396.4
C-H: CN(CCl)C(=O)[CH]C(C)(C)C + [H]; 397.4
C-H: CN([CH]Cl)C(=O)CC(C)(C)C + [H]; 400.5
C-H: [CH2]C(C)(C)CC(=O)N(C)CCl + [H]; 428.7